**Calculated proton affinities (gas phase, 298.15 K, from a machine-learned potential, ±0.5 kcal/mol)**

**CNC(=O)CP(C)(C)=O**

{"ion_formed": "CNC(=O)CP(C)(C)=[OH+]", "atom": "O", "proton_affinity_kcal_per_mol": 225.9}
{"ion_formed": "CNC(=[OH+])CP(C)(C)=O", "atom": "O", "proton_affinity_kcal_per_mol": 224.5}

**O=C(OC=CBr)c1nnns1**

{"ion_formed": "O=C(OC=CBr)c1[nH+]nns1", "atom": "N", "proton_affinity_kcal_per_mol": 197.0}
{"ion_formed": "O=C(OC=CBr)c1n[nH+]ns1", "atom": "N", "proton_affinity_kcal_per_mol": 194.3}
{"ion_formed": "O=C(OC=CBr)c1nn[nH+]s1", "atom": "N", "proton_affinity_kcal_per_mol": 186.1}
{"ion_formed": "[OH+]=C(OC=CBr)c1nnns1", "atom": "O", "proton_affinity_kcal_per_mol": 184.9}
{"ion_formed": "O=C([OH+]C=CBr)c1nnns1", "atom": "O", "proton_affinity_kcal_per_mol": 169.2}

**COC(COC(F)(F)F)=NCN**

{"ion_formed": "COC(COC(F)(F)F)=[NH+]CN", "atom": "N", "proton_affinity_kcal_per_mol": 226.4}
{"ion_formed": "COC(COC(F)(F)F)=NC[NH3+]", "atom": "N", "proton_affinity_kcal_per_mol": 222.0}

**CS(=O)(=O)c1csc(Cc2ccccc2)n1**

{"ion_formed": "CS(=O)(=O)c1csc(Cc2ccccc2)[nH+]1", "atom": "N", "proton_affinity_kcal_per_mol": 217.9}
{"ion_formed": "CS(=O)(=[OH+])c1csc(Cc2ccccc2)n1", "atom": "O", "proton_affinity_kcal_per_mol": 202.0}

**CC(=O)OCC(C)CC#N**

{"ion_formed": "CC(=[OH+])OCC(C)CC#N", "atom": "O", "proton_affinity_kcal_per_mol": 200.9}
{"ion_formed": "CC(=O)OCC(C)CC#[NH+]", "atom": "N", "proton_affinity_kcal_per_mol": 197.4}
{"ion_formed": "CC(=O)[OH+]CC(C)CC#N", "atom": "O", "proton_affinity_kcal_per_mol": 186.7}

**SCCCS**

{"ion_formed": "SCCC[SH2+]", "atom": "S", "proton_affinity_kcal_per_mol": 196.2}

**C#CC1CC(SC)CCC1=O**

{"ion_formed": "C#CC1CC(SC)CCC1=[OH+]", "atom": "O", "proton_affinity_kcal_per_mol": 202.2}
{"ion_formed": "C#CC1CC([SH+]C)CCC1=O", "atom": "S", "proton_affinity_kcal_per_mol": 196.8}

**O=C(O)C1CCCC(C(=O)O)N1**

{"ion_formed": "O=C(O)C1CCCC(C(=O)O)[NH2+]1", "atom": "N", "proton_affinity_kcal_per_mol": 224.0}